Calculated proton affinities (isolated molecules, 298.15 K, from a machine-learned potential, ±0.6 kcal/mol)

O=C(CCO)CCCl

| ion formed | atom | proton affinity (kcal/mol) |
| --- | --- | --- |
| OCCC(=[OH+])CCCl | O | 204.7 |

O=C(CCO)CCc1ccccc1

| ion formed | atom | proton affinity (kcal/mol) |
| --- | --- | --- |
| OCCC(=[OH+])CCc1ccccc1 | O | 210.7 |

O=C(CCO)COc1ccccc1

| ion formed | atom | proton affinity (kcal/mol) |
| --- | --- | --- |
| OCCC(=[OH+])COc1ccccc1 | O | 202.9 |
| O=C(CCO)C[OH+]c1ccccc1 | O | 199.5 |

O=C(CCO)Cc1ccc([N+](=O)[O-])cc1

| ion formed | atom | proton affinity (kcal/mol) |
| --- | --- | --- |
| O=[N+]([O-])c1ccc(CC(=[OH+])CCO)cc1 | O | 203.4 |

O=C(CCO)Cc1ccco1

| ion formed | atom | proton affinity (kcal/mol) |
| --- | --- | --- |
| OCCC(=[OH+])Cc1ccco1 | O | 207.7 |

O=C(CCc1ccccc1)CC(F)(F)F

| ion formed | atom | proton affinity (kcal/mol) |
| --- | --- | --- |
| [OH+]=C(CCc1ccccc1)CC(F)(F)F | O | 197.4 |